Computed geometry and vibrations of COC(=O)/C=C\COC(C)=O, C7H10O4 (isolated molecules, Å, at the energy minimum):

Vibrational wavenumbers, cm⁻¹: 19, 50, 66, 84, 85, 137, 149, 175, 265, 293, 338, 369, 376, 449, 580, 614, 632, 681, 756, 826, 861, 911, 977, 1002, 1039, 1051, 1064, 1074, 1090, 1186, 1217, 1223, 1264, 1280, 1304, 1378, 1413, 1444, 1463, 1481, 1483, 1488, 1497, 1508, 1695, 1767, 1800, 3067, 3067, 3094, 3142, 3148, 3154, 3181, 3182, 3182, 3216
Zero-point energy: 439 kJ/mol
Entropy at 298.15 K (vibrations below 60 cm^-1 counted as 60): 463.8 J/(mol K)
Rotational constants (GHz): 4.168, 0.401, 0.392

21
COC(=O)/C=C\COC(C)=O C7H10O4
C 1.066 -1.183 -4.183
O 1.640 -0.977 -2.889
C 0.748 -0.696 -1.925
O -0.444 -0.621 -2.123
C 1.411 -0.500 -0.626
C 0.726 -0.219 0.487
C -0.760 -0.072 0.592
O -1.161 0.061 1.965
C -0.924 1.268 2.515
C -1.432 1.325 3.924
O -0.377 2.165 1.928
H 1.898 -1.423 -4.835
H 0.562 -0.281 -4.520
H 0.351 -2.000 -4.154
H 2.486 -0.587 -0.606
H 1.277 -0.082 1.409
H -1.274 -0.956 0.230
H -1.107 0.786 0.021
H -2.512 1.192 3.924
H -1.000 0.515 4.506
H -1.175 2.283 4.361